Calculated reaction thermochemistry (isolated molecules, 298.15 K, machine-learned potential, ±3 kJ/mol):

reaction	type	heat of reaction (kJ/mol)	ΔG (kJ/mol)	log10 K
CC(C)(C)c1cccnc1 + ClCl ⇌ CC(C)(C)c1cncc(Cl)c1 + Cl	chlorination of the aromatic ring	-121.3	-118.9	20.8
CC(C)(C)c1cccnc1 + O[N+](=O)[O-] ⇌ CC(C)(C)c1ccc([N+](=O)[O-])nc1 + O	nitration of the aromatic ring with nitric acid	-123.3	-117.9	20.6
CC(C)(C)c1cccnc1 + ClCl ⇌ CC(C)(CCl)c1cccnc1 + Cl	chlorination of a saturated carbon	-118.0	-115.5	20.2
CC(C)(C)c1cccnc1 + O[N+](=O)[O-] ⇌ CC(C)(C)c1cccnc1[N+](=O)[O-] + O	nitration of the aromatic ring with nitric acid	-103.4	-96.8	17.0